Relaxed molecules, computed positions (Å). Atoms in the order of the SMILES, hydrogens last

atom x y z
C1 -0.947 -4.244 -1.524
O2 -0.877 -2.816 -1.570
C3 -0.357 -2.252 -0.467
O4 0.020 -2.885 0.491
C5 -0.315 -0.783 -0.596
C6 0.173 -0.035 0.402
C7 0.250 1.411 0.359
C8 0.749 2.131 1.371
C9 0.862 3.628 1.399
C10 0.349 4.270 0.190
N11 -0.063 4.758 -0.774
H12 -1.381 -4.545 -2.470
H13 -1.572 -4.565 -0.695
H14 0.047 -4.667 -1.403
H15 -0.688 -0.349 -1.513
H16 0.530 -0.543 1.292
H17 -0.115 1.910 -0.533
H18 1.111 1.625 2.258
H19 1.905 3.923 1.527
H20 0.318 4.029 2.257

SMILES: COC(=O)/C=C/C=C/CC#N

atom x y z
C1 0.582 -1.686 2.628
C2 0.674 -1.806 1.108
C3 2.022 -2.420 0.736
C4 -0.467 -2.691 0.610
C5 0.521 -0.403 0.508
O6 1.585 0.409 0.980
C7 0.498 -0.396 -1.002
C8 0.075 0.620 -1.770
C9 -0.436 1.898 -1.240
O10 -0.183 2.313 -0.123
C11 -1.306 2.698 -2.195
C12 -1.780 3.973 -1.556
O13 -1.268 5.048 -1.700
O14 -2.861 3.761 -0.784
H15 1.382 -1.061 3.018
H16 -0.372 -1.244 2.924
H17 0.653 -2.672 3.087
H18 2.129 -3.392 1.222
H19 2.120 -2.581 -0.338
H20 2.839 -1.779 1.062
H21 -0.404 -3.673 1.077
H22 -0.435 -2.836 -0.471
H23 -1.436 -2.259 0.866
H24 -0.434 0.005 0.863
H25 1.311 1.315 0.794
H26 0.859 -1.281 -1.513
H27 0.074 0.513 -2.846
H28 -2.151 2.080 -2.499
H29 -0.719 2.942 -3.079
H30 -3.071 4.607 -0.368

SMILES: CC(C)(C)[C@@H](O)/C=C\C(=O)CC(=O)O

atom x y z
O1 2.575 -1.842 -0.047
C2 1.540 -1.272 0.110
O3 0.510 -1.775 0.829
C4 -0.603 -0.865 0.827
C5 -0.382 0.022 -0.395
C6 -1.130 1.331 -0.361
F7 -2.489 1.052 -0.398
C8 1.132 0.084 -0.450
Br9 1.890 1.431 0.743
H10 -1.513 -1.453 0.776
H11 -0.585 -0.286 1.751
H12 -0.700 -0.530 -1.284
H13 -0.888 1.950 -1.224
H14 -0.926 1.886 0.551
H15 1.569 0.266 -1.423

SMILES: O=C1OC[C@@H](CF)[C@H]1Br

atom x y z
C1 1.389 1.848 0.317
P2 1.430 0.297 1.290
C3 -0.277 0.300 1.958
C4 1.321 -1.005 -0.051
C5 0.261 -0.797 -1.067
S6 0.460 -0.033 -2.490
O7 -0.911 -1.311 -0.618
C8 -2.063 -1.137 -1.397
Cl9 -2.808 0.452 -1.105
H10 1.397 2.679 1.023
H11 0.511 1.932 -0.322
H12 2.283 1.921 -0.301
H13 -0.498 -0.668 2.407
H14 -0.321 1.052 2.746
H15 -1.035 0.527 1.210
H16 1.166 -1.953 0.465
H17 2.292 -1.017 -0.540
H18 -1.832 -1.195 -2.456
H19 -2.768 -1.890 -1.068

SMILES: CP(C)CC(=S)OCCl

atom x y z
C1 3.200 -3.697 -0.031
O2 3.154 -2.352 0.401
C3 1.926 -1.770 0.461
C4 1.908 -0.432 0.866
C5 0.706 0.246 0.957
C6 -0.507 -0.383 0.657
C7 -1.805 0.383 0.733
C8 -1.923 1.385 -0.376
C9 -2.084 2.697 -0.202
C10 -2.179 3.671 -1.331
O11 -1.128 4.631 -1.298
C12 -0.470 -1.711 0.259
C13 0.732 -2.413 0.155
H14 4.248 -3.980 -0.018
H15 2.806 -3.801 -1.042
H16 2.640 -4.348 0.644
H17 2.845 0.049 1.103
H18 0.704 1.284 1.265
H19 -2.635 -0.325 0.677
H20 -1.884 0.899 1.691
H21 -1.860 0.991 -1.389
H22 -2.133 3.110 0.801
H23 -2.190 3.136 -2.285
H24 -3.096 4.254 -1.262
H25 -0.299 4.148 -1.301
H26 -1.395 -2.223 0.026
H27 0.717 -3.445 -0.158

SMILES: COc1ccc(C/C=C/CO)cc1

atom x y z
N1 0.512 0.355 2.452
C2 0.773 -0.469 1.406
O3 0.764 -1.682 1.481
C4 1.099 0.255 0.105
C5 -0.135 0.983 -0.385
O6 -0.545 1.983 0.166
C7 -0.889 0.390 -1.527
C8 -1.038 -1.074 -1.597
O9 -0.139 -0.387 -2.458
H10 0.143 -0.069 3.284
H11 0.285 1.317 2.264
H12 1.866 1.005 0.287
H13 1.450 -0.474 -0.616
H14 -1.653 1.029 -1.949
H15 -1.922 -1.469 -2.076
H16 -0.571 -1.692 -0.839

SMILES: NC(=O)CC(=O)[C@@H]1CO1

atom x y z
N1 2.528 -2.763 -2.957
C2 2.300 -1.743 -2.039
C3 3.368 -1.077 -1.433
C4 3.130 -0.097 -0.483
C5 1.833 0.231 -0.082
C6 1.669 1.298 0.927
N7 0.819 1.432 1.870
C8 -0.165 0.392 2.113
C9 -1.524 0.708 1.534
C10 -1.815 1.937 0.948
C11 -3.079 2.182 0.417
C12 -4.064 1.204 0.465
C13 -3.780 -0.027 1.050
C14 -2.520 -0.270 1.581
C15 0.768 -0.429 -0.704
C16 0.997 -1.398 -1.668
H17 3.414 -2.712 -3.432
H18 1.770 -2.930 -3.596
H19 4.383 -1.327 -1.713
H20 3.969 0.421 -0.036
H21 2.416 2.090 0.862
H22 -0.267 0.311 3.196
H23 0.160 -0.586 1.741
H24 -1.049 2.698 0.910
H25 -3.291 3.140 -0.036
H26 -5.042 1.395 0.048
H27 -4.538 -0.796 1.090
H28 -2.301 -1.230 2.032
H29 -0.251 -0.164 -0.463
H30 0.159 -1.891 -2.143

SMILES: Nc1ccc(/C=N\Cc2ccccc2)cc1

atom x y z
C1 1.611 -1.387 0.373
Si2 1.317 -0.038 -0.879
C3 2.522 1.370 -0.624
C4 1.452 -0.705 -2.614
C5 -0.460 0.599 -0.636
O6 -1.292 -0.523 -0.901
C7 -0.609 1.228 0.708
C8 -1.259 0.794 1.796
C9 -2.096 -0.452 1.905
N10 -3.280 -0.349 1.029
H11 1.503 -1.007 1.390
H12 0.890 -2.192 0.232
H13 2.614 -1.808 0.275
H14 2.310 2.204 -1.295
H15 2.490 1.743 0.401
H16 3.543 1.041 -0.823
H17 1.296 0.082 -3.353
H18 2.435 -1.146 -2.794
H19 0.696 -1.473 -2.776
H20 -0.637 1.391 -1.382
H21 -2.158 -0.381 -0.476
H22 -0.078 2.172 0.799
H23 -1.211 1.416 2.681
H24 -2.367 -0.604 2.952
H25 -1.531 -1.324 1.580
H26 -3.801 0.488 1.256
H27 -3.900 -1.137 1.178

SMILES: C[Si](C)(C)[C@@H](O)/C=C\CN